**Computed geometry and vibrations (gas phase, Å, at the energy minimum)**

COC(=O)[C@]1(OC)[C@H]2[C@H](C(C)(C)CC#N)C[C@H]21, C13H19NO3

36
COC(=O)[C@]1(OC)[C@H]2[C@H](C(C)(C)CC#N)C[C@H]21 C13H19NO3
C -2.871 -0.038 -0.629
O -3.057 1.045 0.146
H 0.994 0.021 -2.324
C -4.431 1.326 0.439
H 1.593 1.310 -1.263
C -1.531 -1.204 -3.050
H -4.420 2.225 1.044
C -1.420 -0.291 -0.901
H 2.719 1.408 2.213
H -4.987 1.486 -0.480
C 2.001 -0.169 0.924
H -1.163 -2.070 -3.592
H 4.164 -0.284 1.036
H 0.772 -1.020 2.508
C 1.764 -1.167 2.078
C 2.749 -1.035 3.151
C -0.531 0.927 -0.970
H 3.550 0.255 -0.527
N 3.543 -0.908 3.982
O -1.175 -1.400 -1.688
H -0.896 0.160 1.233
C 0.919 -0.459 -0.121
C -0.497 -0.007 0.244
C 3.371 -0.429 0.303
H 1.807 -2.189 1.698
C 1.937 1.256 1.469
O -3.769 -0.717 -1.052
H -2.611 -1.133 -3.162
H 2.089 1.988 0.678
H 0.973 -1.514 -0.394
H -0.948 1.920 -1.046
H 0.977 1.464 1.941
H -4.877 0.499 0.985
H -1.060 -0.300 -3.443
C 0.882 0.492 -1.350
H 3.438 -1.449 -0.079

Harmonic vibrations (cm^-1): 45, 57, 63, 77, 90, 119, 149, 152, 154, 168, 182, 203, 232, 236, 261, 263, 299, 306, 348, 367, 374, 383, 396, 432, 446, 467, 558, 608, 637, 737, 762, 781, 802, 857, 880, 898, 923, 958, 958, 962, 970, 991, 1000, 1024, 1030, 1039, 1073, 1077, 1095, 1124, 1156, 1178, 1186, 1187, 1216, 1221, 1222, 1246, 1254, 1261, 1268, 1298, 1300, 1345, 1351, 1368, 1401, 1411, 1431, 1472, 1478, 1481, 1486, 1490, 1496, 1496, 1505, 1509, 1516, 1519, 1527, 1798, 2294, 3021, 3032, 3042, 3052, 3060, 3067, 3077, 3100, 3105, 3108, 3116, 3118, 3122, 3135, 3151, 3151, 3181, 3195, 3209
Zero-point energy: 8.271 eV
Entropy at 298.15 K (vibrations below 60 cm^-1 counted as 60): 571.6 J/(mol K)
Rotational constants (GHz): 0.850, 0.255, 0.226

C=Cc1cccc(CCC2CC2)c1, C13H16

29
C=Cc1cccc(CCC2CC2)c1 C13H16
C 1.230 0.360 0.376
H -0.840 -0.238 -1.456
H 2.733 1.636 -0.479
H -0.132 3.587 2.034
C 0.248 2.686 1.571
C -1.599 1.456 2.651
H -1.880 -1.501 -3.327
C -0.946 -2.436 -1.536
H -0.293 -2.329 -3.659
C 1.199 -1.002 -1.746
H -0.364 -0.639 1.379
C 1.857 1.590 0.156
H 2.820 -0.871 -0.334
H 1.422 -1.761 0.254
C -0.402 1.472 1.800
H -1.795 2.378 3.188
C -0.301 -1.107 -1.811
H 1.866 3.691 0.585
C 0.112 0.317 1.200
C -2.453 0.439 2.799
H 1.636 -1.889 -2.212
H -0.289 -3.272 -1.339
C -0.945 -1.867 -2.932
H 1.535 -0.140 -2.329
H -2.329 -0.500 2.276
H -1.882 -2.456 -0.999
H -3.310 0.530 3.449
C 1.371 2.745 0.753
C 1.729 -0.880 -0.313

Harmonic vibrations (cm^-1): 24, 41, 55, 76, 136, 174, 210, 221, 278, 355, 379, 425, 455, 462, 512, 558, 585, 688, 725, 726, 761, 788, 817, 834, 874, 897, 906, 923, 924, 946, 948, 991, 1014, 1018, 1022, 1039, 1046, 1073, 1078, 1112, 1139, 1152, 1181, 1186, 1200, 1206, 1231, 1264, 1276, 1315, 1337, 1347, 1358, 1362, 1432, 1458, 1473, 1479, 1486, 1495, 1519, 1521, 1628, 1654, 1681, 3021, 3037, 3065, 3086, 3136, 3144, 3149, 3156, 3164, 3168, 3175, 3177, 3199, 3222, 3237, 3244
Zero-point energy: 6.872 eV
Entropy at 298.15 K (vibrations below 60 cm^-1 counted as 60): 465.6 J/(mol K)
Rotational constants (GHz): 1.116, 0.528, 0.399

COc1c(C=O)cc(C)c2cc(Cc3cnno3)ccc12, C16H14N2O3

35
COc1c(C=O)cc(C)c2cc(Cc3cnno3)ccc12 C16H14N2O3
H -1.492 -4.574 1.364
H 2.504 1.460 -1.759
C -0.603 0.788 -1.911
C 1.359 3.337 -1.973
N 3.445 3.185 -2.636
H -0.440 -4.464 -1.891
C -0.104 -3.778 -1.120
C -0.827 -0.500 -1.499
H 0.851 1.360 3.063
C -0.249 1.489 0.366
H 0.587 -3.050 -1.547
O -1.271 -3.133 -0.614
H -0.108 0.466 4.242
C 2.410 2.486 -2.058
C -0.474 0.171 0.830
H 0.403 -4.332 -0.328
C -1.222 -3.841 2.137
O 1.727 4.514 -2.479
H -0.030 2.271 1.080
C -0.760 -0.836 -0.127
N 3.098 4.358 -2.896
C -0.669 -1.448 2.602
H -0.657 1.039 -2.963
C -0.426 -0.157 2.223
H -1.076 -1.272 -2.212
C -0.989 -2.167 0.318
O -1.163 -4.159 3.306
C -0.121 0.900 3.245
C -0.954 -2.469 1.660
H -0.726 3.481 -2.241
C -0.029 3.201 -1.449
H -0.868 1.694 3.231
H -0.167 3.915 -0.637
H -0.650 -1.732 3.646
C -0.307 1.801 -0.972

Harmonic vibrations (cm^-1): 16, 31, 37, 62, 79, 104, 132, 158, 162, 168, 191, 207, 218, 231, 248, 254, 319, 330, 352, 391, 415, 439, 489, 513, 525, 535, 597, 634, 646, 648, 679, 690, 708, 724, 745, 782, 806, 821, 857, 904, 915, 922, 940, 972, 981, 990, 1016, 1021, 1036, 1042, 1067, 1089, 1108, 1137, 1176, 1184, 1200, 1214, 1222, 1230, 1249, 1258, 1295, 1310, 1382, 1392, 1400, 1404, 1422, 1432, 1441, 1447, 1481, 1485, 1490, 1495, 1499, 1513, 1515, 1547, 1619, 1628, 1653, 1673, 1738, 2995, 3022, 3036, 3049, 3091, 3094, 3097, 3134, 3154, 3177, 3188, 3190, 3210, 3301
Zero-point energy: 7.366 eV
Entropy at 298.15 K (vibrations below 60 cm^-1 counted as 60): 582.3 J/(mol K)
Rotational constants (GHz): 0.677, 0.150, 0.135